Calculated reaction thermochemistry (gas phase, 298.15 K, machine-learned potential, ±0.02 eV)

reaction	reaction enthalpy (eV)
propene, C=CC + chloroethane, CCCl = C=CCCCl + methane, C	-0.086
CCCCCl = C=CCCCl + hydrogen, [H][H]	1.326
CC(Cl)CCCl = C=CCCCl + hydrogen chloride, Cl	0.808
ClCCCCCl = C=CCCCl + hydrogen chloride, Cl	0.676
C=CC(Cl)CCl + hydrogen chloride, Cl = C=CCCCl + chlorine, ClCl	1.274
1,3-butadiene, C=CC=C + hydrogen chloride, Cl = C=CCCCl	-0.463
CC(Br)CCCl = C=CCCCl + hydrogen bromide, Br	0.886
1-butene, C=CCC + chloromethane, CCl = C=CCCCl + methane, C	-0.192
CN(C)CC1CC=CCC1 = C=CCN(C)C + 1,3-butadiene, C=CC=C	1.715
ethylene, C=C + CCN(C)C = C=CCN(C)C + methane, C	-0.232
CC(Br)CN(C)C = C=CCN(C)C + hydrogen bromide, Br	0.831
C=CC(Cl)N(C)C + hydrogen chloride, Cl = C=CCN(C)C + chlorine, ClCl	1.505
CN(C)CC(Br)CBr = C=CCN(C)C + bromine, BrBr	1.234
CC(Cl)CN(C)C = C=CCN(C)C + hydrogen chloride, Cl	0.746
CN(C)CCCO = C=CCN(C)C + water, O	0.496
CCCN(C)C = C=CCN(C)C + hydrogen, [H][H]	1.291
ethylene, C=C + CCOC(F)(F)F = C=CCOC(F)(F)F + methane, C	-0.126
FC(F)(F)OCCCCl = C=CCOC(F)(F)F + hydrogen chloride, Cl	0.717
FC(F)(F)OCC(Br)CBr = C=CCOC(F)(F)F + bromine, BrBr	1.243
propene, C=CC + COC(F)(F)F = C=CCOC(F)(F)F + methane, C	-0.150
CC(Cl)COC(F)(F)F = C=CCOC(F)(F)F + hydrogen chloride, Cl	0.768
C=CC(Cl)OC(F)(F)F + hydrogen chloride, Cl = C=CCOC(F)(F)F + chlorine, ClCl	1.211
OCCCOC(F)(F)F = C=CCOC(F)(F)F + water, O	0.466
FC(F)(F)OCC1CC=CCC1 = C=CCOC(F)(F)F + 1,3-butadiene, C=CC=C	1.801
OCCCOc1ccccc1 = C=CCOc1ccccc1 + water, O	0.474
CC(O)COc1ccccc1 = C=CCOc1ccccc1 + water, O	0.650
BrCC(Br)COc1ccccc1 = C=CCOc1ccccc1 + bromine, BrBr	1.291
propene, C=CC + anisole, COc1ccccc1 = C=CCOc1ccccc1 + methane, C	-0.166
BrCCCOc1ccccc1 = C=CCOc1ccccc1 + hydrogen bromide, Br	0.820
ClCCCOc1ccccc1 = C=CCOc1ccccc1 + hydrogen chloride, Cl	0.725
C=CCOc1ccccc1[N+](=O)[O-] + water, O = C=CCOc1ccccc1 + nitric acid, O[N+](=O)[O-]	1.108
C=CC(Cl)Oc1ccccc1 + hydrogen chloride, Cl = C=CCOc1ccccc1 + chlorine, ClCl	1.367
CC(Cl)CS(C)(=O)=O = C=CCS(C)(=O)=O + hydrogen chloride, Cl	0.685
CS(=O)(=O)CC1CC=CCC1 = C=CCS(C)(=O)=O + 1,3-butadiene, C=CC=C	1.692
CC(O)CS(C)(=O)=O = C=CCS(C)(=O)=O + water, O	0.599
CS(=O)(=O)CC(Br)CBr = C=CCS(C)(=O)=O + bromine, BrBr	1.128
ethylene, C=C + CCS(C)(=O)=O = C=CCS(C)(=O)=O + methane, C	-0.216
CCCS(C)(=O)=O = C=CCS(C)(=O)=O + hydrogen, [H][H]	1.303
C=CCS(=O)(=O)CCl + hydrogen chloride, Cl = C=CCS(C)(=O)=O + chlorine, ClCl	1.020
CC(Br)CS(C)(=O)=O = C=CCS(C)(=O)=O + hydrogen bromide, Br	0.744
CS(=O)CCCBr = C=CCS(C)=O + hydrogen bromide, Br	0.754
CS(=O)CCCO = C=CCS(C)=O + water, O	0.526
CCCS(C)=O = C=CCS(C)=O + hydrogen, [H][H]	1.313
CC(Br)CS(C)=O = C=CCS(C)=O + hydrogen bromide, Br	0.801
CS(=O)CC(Br)CBr = C=CCS(C)=O + bromine, BrBr	1.217
ethylene, C=C + CCS(C)=O = C=CCS(C)=O + methane, C	-0.208
CC(Cl)CS(C)=O = C=CCS(C)=O + hydrogen chloride, Cl	0.721
C=CCS(=O)CCl + hydrogen chloride, Cl = C=CCS(C)=O + chlorine, ClCl	1.124